## Geometry, computed (isolated molecules, Å, at the energy minimum)

49
C17H27N3O2
H -4.09 -1.38 -1.24
H 0.07 0.63 3.35
C -2.18 -0.44 -1.59
H -5.41 0.40 -2.24
O -0.23 3.13 -1.76
C 0.71 1.28 1.40
H 1.98 -3.96 2.99
C 3.44 -2.75 3.86
H 0.76 3.62 -0.01
H -3.78 -0.03 -0.14
C -4.33 0.54 -2.19
C -1.32 0.46 -0.73
H -1.55 -0.54 -3.71
C -3.62 0.19 -3.49
C 1.74 -1.41 1.12
H 2.33 -0.28 2.83
H 2.42 -0.74 -0.84
H 2.69 2.11 -0.45
O -1.77 1.47 -0.19
H 3.10 0.13 0.52
H -1.81 -1.46 -1.55
C -2.15 0.10 -3.06
N 4.32 -2.59 4.60
H 0.22 -0.73 -1.20
C 1.43 -0.81 2.48
H 1.13 -1.85 4.25
C 0.95 3.20 -1.00
H 1.61 3.90 -1.51
H 1.58 1.80 1.79
H -3.96 -0.79 -3.84
C 2.73 -2.53 1.48
C 2.19 -0.33 0.15
H 1.87 1.48 -1.87
H 0.81 -1.87 0.77
H -0.92 2.75 -1.19
H -4.13 1.58 -1.93
C 1.70 1.88 -0.87
H -3.77 0.91 -4.28
H -0.09 2.00 1.30
C 2.31 -2.92 2.93
C -3.67 -0.38 -1.17
H 2.67 -3.38 0.81
C 1.11 0.76 0.00
N -0.02 0.09 -0.66
H 3.75 -2.16 1.47
C 0.30 0.18 2.38
H -1.70 1.09 -3.07
H -0.61 -0.33 2.03
N 1.19 -2.02 3.26

Structure: N#C[C@@H]1C[C@@H]2C[C@@](CCO)(NC(=O)C3CCCC3)CC[C@H]2N1